## Isomers, calculated (isolated molecules, 298.15 K)

### C11H16N4Si (±3 kJ/mol)

| isomer | ΔH relative to the lowest isomer listed (kJ/mol) |
| --- | --- |
| C[Si](C)(CNN)c1cc2ccccc2nn1 | 214 |
| C[Si](C)(C)[C@@H](c1ccncc1)c1c[nH]nn1 | 93 |
| C[Si](C)(C)NNc1ccc2cnccc2n1 | 0 |

### C6H7F3N2O (±2 kJ/mol)

| isomer | ΔH relative to the lowest isomer listed (kJ/mol) |
| --- | --- |
| CC(C)c1onnc1C(F)(F)F | 183 |
| CCn1ccc(OC(F)(F)F)n1 | 86 |
| OCCc1n[nH]cc1C(F)(F)F | 67 |
| CCc1c[nH]c(OC(F)(F)F)n1 | 23 |
| O[C@@H](Cc1ncc[nH]1)C(F)(F)F | 1 |
| Cc1nc(OC(F)(F)F)c(C)[nH]1 | 0 |

### C12H21ClN4O6S (±1.4 kJ/mol)

| isomer | ΔH relative to the lowest isomer listed (kJ/mol) |
| --- | --- |
| COC(=O)[C@@]12C[C@@H]([C@H](N)C(=O)CS(=O)(=O)CN)C[C@@]1(N)O[C@H](Cl)N2 | 92 |
| COC(=O)[C@@]12C[C@@H]([C@@H](N)C(=O)CS(=O)(=O)CN)C[C@]1(N)O[C@H](Cl)N2 | 16 |
| COC(=O)[C@@]12C[C@@H]([C@H](N)C(=O)CS(=O)(=O)CN)C[C@]1(N)O[C@@H](Cl)N2 | 0 |

### C10H19NOSi (±1 kJ/mol)

| isomer | ΔH relative to the lowest isomer listed (kJ/mol) |
| --- | --- |
| C[Si](C)(C)/C=N/C(=O)CC1CCC1 | 2 |
| C[Si](C)(C)/C=N\C(=O)CC1CCC1 | 0 |

### C8H9ClO (±0.8 kJ/mol)

| isomer | ΔH relative to the lowest isomer listed (kJ/mol) |
| --- | --- |
| C#C[C@@H]1CCC(=O)[C@H](Cl)C1 | 6 |
| C#C[C@@H]1CCC(=O)[C@@H](Cl)C1 | 0 |

### C6H10OS (±0.8 kJ/mol)

| isomer | ΔH relative to the lowest isomer listed (kJ/mol) |
| --- | --- |
| C=COC/C=C/SC | 3 |
| C=COC/C=C\SC | 0 |

### C14H19NOS (±1.1 kJ/mol)

| isomer | ΔH relative to the lowest isomer listed (kJ/mol) |
| --- | --- |
| C=C[C@H](C[C@H](C=C)[S@](C)=O)c1ccc(N)cc1 | 4 |
| C=C[C@@H](C[C@H](C=C)[S@@](C)=O)c1ccc(N)cc1 | 3 |
| C=C[C@@H](C[C@H](C=C)[S@](C)=O)c1ccc(N)cc1 | 2 |
| C=C[C@H](C[C@H](C=C)[S@@](C)=O)c1ccc(N)cc1 | 0 |

### C12H14F3NO (±1.1 kJ/mol)

| isomer | ΔH relative to the lowest isomer listed (kJ/mol) |
| --- | --- |
| FC(F)(F)[C@@H]1OCC[C@@H]1NCc1ccccc1 | 8 |
| FC(F)(F)[C@@H]1OCC[C@H]1NCc1ccccc1 | 0 |